# Calculated bonds broken and formed (isolated molecules, 298.15 K, bond dissociation enthalpies in kJ/mol, machine-learned potential, ±2 kJ/mol)

COC1CCC(C(F)(F)F)C1 + hydrogen sulfide (S) → COC1CCC(S)C1 + fluoroform (FC(F)F); broken C-C in COC1CCC(C(F)(F)F)C1 417.3, S-H in hydrogen sulfide (S) 380.5; formed C-S in COC1CCC(S)C1 302.7, C-H in fluoroform (FC(F)F) 446.1; ΔH 797.8 - 748.8 = 49.0 kJ/mol